# Acidities of CC(C)COC(=O)C(N)C(F)(F)F, calculated (isolated molecules, 298.15 K, ±0.02 eV)

{"ion_formed": "CC(C)COC(=O)[C-](N)C(F)(F)F", "atom": "C", "deprotonation_enthalpy_ev": 15.372}
{"ion_formed": "CC(C)COC(=O)C([NH-])C(F)(F)F", "atom": "N", "deprotonation_enthalpy_ev": 16.197}